Reaction energies, calculated (isolated molecules, 298.15 K, ±1.8 to 4 kJ/mol):

reaction,reaction enthalpy (kJ/mol),Gibbs energy of reaction (kJ/mol)
CC(=O)OCOC(=O)C(N)C(C)C + ClCl → CC(=O)OCOC(=O)C(N)C(C)CCl + Cl,-117.2,-112.6
CC(=O)OCOC(=O)C(N)C(C)C + O → CC(=O)O + CC(C)C(N)C(=O)OCO,-4.8,-11.2
CC(=O)OCOC(=O)C(N)C(C)C + C → CC + CCC(N)C(=O)OCOC(C)=O,19.6,14.8
CC(=O)OCOC(=O)C(N)C(C)C + C → CC(=O)OCOC(=O)CN + CC(C)C,22.4,11.7
COCS + ClCl → COC(S)Cl + Cl,-124.1,-122.3
COCS + ClCl → SCOCCl + Cl,-133.9,-131.5
CSC(C=O)Cc1ccco1 + OO → CSC(Cc1ccco1)C(=O)O + O,-363.4,-358.4
CSC(C=O)Cc1ccco1 + C → CCc1ccco1 + CSCC=O,21.2,9.0
CSC(C=O)Cc1ccco1 + ClCl → CSC(C=O)Cc1ccc(Cl)o1 + Cl,-108.5,-105.2
CSC(C=O)Cc1ccco1 + O[N+](=O)[O-] → CSC(C=O)Cc1occc1[N+](=O)[O-] + O,-120.4,-112.4
O=C(C=CBr)Cc1ccc(F)cc1 + O → O=C(Cc1ccc(F)cc1)CC(O)Br,-67.5,-16.3
O=C(C=CBr)Cc1ccc(F)cc1 + O[N+](=O)[O-] → O=C(C=CBr)Cc1ccc(F)c([N+](=O)[O-])c1 + O,-95.3,-88.0
O=C(C=CBr)Cc1ccc(F)cc1 + NO → ON=C(C=CBr)Cc1ccc(F)cc1 + O,-52.9,-43.8
O=C(C=CBr)Cc1ccc(F)cc1 + BrBr → O=C(Cc1ccc(F)cc1)C(Br)C(Br)Br,-94.5,-41.8